Geometry of CSN1CC[C@@H](S(C)(=O)=O)CC1=O, C7H13NO3S2 (computed, gas phase, Å, at the energy minimum):

Rotational constants (GHz): 1.159, 0.443, 0.438

26
CSN1CC[C@@H](S(C)(=O)=O)CC1=O
S -0.7248 -1.3405 1.0576
H 1.4784 -2.0054 0.7620
H -1.8736 2.0988 -1.9250
O -0.6853 -1.4047 2.4905
H 2.6218 0.1512 0.8968
H 1.4727 2.2464 1.1836
C -1.1507 -2.9453 0.4536
C 0.8782 1.4055 0.8339
H -2.0753 3.7817 -1.3768
C 0.9555 -1.0886 0.4836
H -2.1611 -3.1240 0.8146
H 0.4298 -1.5824 -1.5844
O -1.5794 -0.3856 0.4068
C 1.5738 0.1060 1.1985
H 1.5357 -0.0280 2.2779
H -1.1386 -2.9464 -0.6321
H -0.4675 -3.6811 0.8679
H -1.9829 2.4696 -0.1797
C 1.0119 -0.8595 -1.0177
N 0.7019 1.5656 -0.6138
H 2.0503 -0.9677 -1.3391
C -1.6279 2.8156 -1.1471
H -0.0977 1.4620 1.3196
O 0.1494 0.6495 -2.6240
S 0.1491 3.0950 -1.1176
C 0.5564 0.5122 -1.4896